Proton affinities (calculated, gas phase, 298.15 K, ±0.02 eV)

C[Si](C)(C)c1coc(C#N)n1:

{"ion_formed": "C[Si](C)(C)c1coc(C#N)[nH+]1", "atom": "N", "proton_affinity_ev": 8.944}
{"ion_formed": "C[Si](C)(C)c1coc(C#[NH+])n1", "atom": "N", "proton_affinity_ev": 8.048}

CS(=O)(=O)c1ncccc1-c1ccc(F)cc1:

{"ion_formed": "CS(=O)(=O)c1[nH+]cccc1-c1ccc(F)cc1", "atom": "N", "proton_affinity_ev": 9.539}
{"ion_formed": "CS(=O)(=[OH+])c1ncccc1-c1ccc(F)cc1", "atom": "O", "proton_affinity_ev": 8.951}

CC(=O)S(C)(=O)=O:

{"ion_formed": "CC(=O)S(C)(=O)=[OH+]", "atom": "O", "proton_affinity_ev": 8.072}
{"ion_formed": "CC(=[OH+])S(C)(=O)=O", "atom": "O", "proton_affinity_ev": 7.701}